Distorted molecules, computed positions (Å) and forces (eV/Å, ±0.009). Atoms in the order of the SMILES, hydrogens last

O=C(/C=C\[C@@H](O)CCl)OC(F)(F)F

Energy above the relaxed shape: 0.21 eV

19
positions, forces
O 0.34 1.30 0.17 0.07 0.16 -0.06
C 0.94 0.41 0.69 0.38 0.70 0.45
C 0.70 -1.01 0.59 0.66 -1.00 0.65
C -0.12 -1.54 -0.31 0.21 0.36 0.48
C -0.93 -0.83 -1.30 -0.82 -0.88 -0.94
O -1.20 -1.80 -2.34 -0.27 0.40 0.43
C -2.23 -0.33 -0.65 0.52 0.19 -0.95
Cl -3.24 0.42 -1.91 -0.11 0.11 -0.06
O 2.03 0.64 1.59 -0.42 -0.26 -0.52
C 2.36 1.91 1.83 -0.04 2.47 -0.38
F 1.35 2.65 2.34 0.47 -0.78 0.02
F 3.37 1.95 2.69 -0.45 -0.32 -0.52
F 2.74 2.60 0.70 -0.02 -1.13 0.96
H 1.27 -1.63 1.29 -0.38 0.26 -0.41
H -0.27 -2.59 -0.30 -0.02 -0.81 -0.05
H -0.38 -0.03 -1.76 0.16 0.80 0.05
H -1.84 -1.41 -2.94 0.20 -0.06 0.19
H -2.80 -1.15 -0.26 -0.13 -0.33 0.35
H -2.01 0.44 0.08 -0.01 0.10 0.30

CN(Cc1ccc(F)cc1)C(=O)CCF

Energy above the relaxed shape: 6.12 eV

28
positions, forces
C -1.02 -0.80 -1.62 8.17 -4.44 1.11
N -0.76 -1.00 -0.20 -5.99 4.89 3.51
C 0.40 -1.47 0.41 -0.68 0.74 1.97
C 1.53 -0.62 0.16 4.94 1.84 -2.81
C 1.70 0.62 0.84 -0.59 -2.25 -0.97
C 2.74 1.46 0.71 4.16 -0.70 -4.44
C 3.83 1.03 -0.42 -8.75 -0.35 7.10
F 4.82 1.74 -0.56 4.93 2.85 -1.20
C 3.61 -0.21 -0.89 12.50 4.01 -5.55
C 2.62 -0.92 -0.98 -12.24 -4.01 5.98
C -1.57 -0.21 0.72 -1.31 -1.34 -0.95
O -1.40 -0.13 1.95 0.26 -0.06 -2.10
C -2.90 0.38 0.06 4.05 6.59 3.93
C -3.84 1.15 1.14 2.38 -2.31 0.53
F -4.97 1.55 0.50 -0.30 0.34 -0.13
H -0.16 -0.23 -2.05 -0.85 0.22 -0.04
H -0.82 -1.86 -1.97 -0.42 1.05 -0.50
H -1.90 -0.55 -1.93 -5.04 1.78 -1.06
H 0.18 -1.75 1.49 0.32 0.75 -1.27
H 0.47 -2.31 -0.10 1.56 -4.72 -1.95
H 0.90 0.87 1.47 -1.02 0.42 1.36
H 2.84 2.39 1.23 0.06 0.28 0.12
H 4.52 -0.53 -1.70 -2.01 0.79 2.07
H 2.49 -1.83 -1.44 0.10 -1.65 -1.20
H -2.60 1.19 -0.67 -0.31 -1.10 0.66
H -3.54 -0.21 -0.35 -3.38 -4.39 -2.90
H -4.08 0.40 1.94 -0.08 0.83 -0.77
H -3.29 1.97 1.63 -0.47 -0.07 -0.48

C=C(C)/C=C/C=C/C=C\B(O)O

Energy above the relaxed shape: 0.47 eV

25
positions, forces
C -1.06 -3.65 2.93 0.64 -1.01 0.27
C -1.18 -2.49 2.30 -1.35 1.09 -0.01
C -2.41 -1.63 2.54 1.06 0.04 -2.12
C -0.19 -2.05 1.36 -0.68 0.52 0.58
C -0.23 -0.89 0.72 -0.10 2.17 -1.88
C 0.82 -0.48 -0.24 -0.49 0.10 0.45
C 0.77 0.70 -0.94 1.74 -2.34 0.28
C 1.86 1.03 -1.84 -0.02 0.05 -0.21
C 1.94 2.15 -2.60 0.06 0.10 0.30
B 0.91 3.33 -2.62 3.28 0.94 -2.85
O -0.18 3.35 -1.93 -3.77 1.30 1.58
O 1.16 4.44 -3.45 -0.66 -0.59 0.86
H -1.81 -3.98 3.63 -0.12 -0.18 0.21
H -0.18 -4.26 2.76 -0.17 -0.09 0.13
H -3.07 -2.07 3.22 -1.02 -0.89 1.22
H -2.16 -0.65 2.90 0.33 0.70 0.30
H -2.96 -1.47 1.60 0.24 -0.10 0.32
H 0.67 -2.64 1.21 0.99 -0.98 -0.10
H -1.08 -0.17 0.76 0.71 -0.89 0.31
H 1.67 -1.17 -0.35 -0.38 0.53 -0.09
H -0.04 1.34 -0.83 -1.14 0.99 0.15
H 2.67 0.31 -1.93 -0.27 0.08 0.19
H 2.85 2.24 -3.19 -0.17 0.06 -0.08
H -0.72 4.17 -2.09 0.98 -1.36 0.25
H 1.98 4.46 -3.92 0.30 -0.24 -0.09

C=C[C@@H](N)C(=O)O

Energy above the relaxed shape: 0.21 eV

14
positions, forces
C -0.57 0.51 1.95 0.00 -0.01 -0.03
C -0.93 0.42 0.67 0.04 0.02 0.02
C 0.03 0.30 -0.48 -0.07 0.07 0.07
N 1.41 -0.04 -0.15 0.00 0.12 0.09
C -0.52 -0.70 -1.52 0.91 0.08 0.26
O -1.68 -0.77 -1.80 0.51 -0.32 -0.24
O 0.49 -1.42 -2.07 -5.04 -1.35 -2.36
H -1.31 0.59 2.73 -0.01 0.00 0.02
H 0.47 0.51 2.26 -0.01 0.00 0.00
H -1.98 0.43 0.39 -0.03 0.00 0.00
H 0.04 1.25 -1.02 0.00 0.01 0.01
H 1.95 0.78 0.07 -0.01 0.03 0.03
H 1.44 -0.65 0.66 0.00 -0.01 0.03
H 1.26 -1.18 -1.67 3.70 1.36 2.10

S[C@@H]1O[C@@H]1c1cccs1

Energy above the relaxed shape: 3.42 eV

15
positions, forces
S -1.82 -0.20 2.07 -4.87 -1.60 1.94
C -2.21 -0.85 0.52 1.12 -1.89 -3.50
O -1.41 -2.05 0.09 0.05 2.96 -1.10
C -1.15 -0.76 -0.71 -2.64 -1.45 5.41
C 0.06 -0.02 -0.50 -6.72 3.06 -6.37
C 1.09 -0.33 0.07 10.21 -4.27 8.60
C 2.23 0.63 0.18 -8.42 2.43 -5.49
C 1.77 1.73 -0.76 6.52 -1.86 3.83
S 0.41 1.43 -1.49 -4.84 -0.48 -1.33
H -0.73 0.32 1.95 4.11 1.74 -1.20
H -3.34 -1.04 0.29 2.25 0.77 0.61
H -1.60 -0.69 -1.62 -1.06 -0.32 -2.34
H 1.08 -1.33 0.69 0.26 1.98 -1.24
H 3.16 0.46 0.44 4.59 -0.69 1.75
H 2.44 2.52 -1.14 -0.55 -0.38 0.42

Cc1ccc([C@@](O)(C#N)CN)cc1

Energy above the relaxed shape: 2.19 eV

25
positions, forces
C 2.91 1.21 -2.79 -2.48 -2.01 4.36
C 1.74 0.92 -1.66 2.70 0.06 -2.56
C 2.12 0.77 -0.31 -0.44 0.86 0.64
C 1.10 0.52 0.65 2.12 0.34 -5.07
C -0.17 0.29 0.17 -0.08 -0.12 4.50
C -1.19 -0.11 1.26 1.02 -0.21 -0.26
O -0.83 0.35 2.55 0.70 0.59 -1.74
C -2.51 0.40 0.92 -8.04 3.45 -1.95
N -3.64 0.84 0.65 7.08 -2.86 1.72
C -1.31 -1.65 1.28 -0.68 0.89 1.85
N -2.23 -1.96 2.42 -0.26 3.21 -1.68
C -0.50 0.40 -1.10 -0.67 0.35 -4.57
C 0.46 0.69 -2.15 0.99 -0.44 8.55
H 3.42 0.30 -2.93 0.37 -1.17 -0.79
H 2.42 1.61 -3.57 -1.03 1.01 -2.76
H 3.59 1.85 -2.36 1.50 1.85 0.83
H 3.20 1.00 0.00 -1.84 -0.53 -0.51
H 1.44 0.41 1.58 0.49 -0.37 3.95
H -1.36 -0.22 3.08 -0.72 -0.85 1.34
H -1.68 -1.92 0.33 -0.37 -0.76 -1.17
H -0.34 -2.07 1.48 0.14 -0.12 0.00
H -2.13 -2.86 2.69 0.57 -3.58 1.19
H -3.21 -1.85 2.18 0.41 0.19 -0.13
H -1.54 0.28 -1.38 -0.05 -0.10 -0.12
H 0.20 0.71 -3.07 -1.44 0.32 -5.61